# Calculated geometry (isolated molecules, Å, at the energy minimum)

23
C10H12O
H 1.829 1.917 0.428
C -3.077 -0.662 -1.083
H -2.961 -0.468 1.048
H 3.778 -0.083 0.171
H 3.440 0.767 1.680
C -1.094 0.047 0.124
C -0.432 0.199 -1.098
H 1.026 0.337 2.858
C -1.083 -0.089 -2.293
C 2.995 0.404 0.747
C -2.402 -0.527 -2.291
H -2.903 -0.749 -3.222
C 0.777 0.063 1.838
H -4.107 -0.991 -1.070
H 1.502 -1.021 0.135
C 1.877 -0.586 1.060
H -0.558 0.042 -3.229
H -1.144 0.767 2.163
O 2.549 1.492 -0.045
H 2.306 -1.395 1.658
C -2.431 -0.367 0.110
H 0.584 0.568 -1.120
C -0.472 0.334 1.430

Structure: OCC/C=C\c1ccccc1

17
C6H10S
H 0.919 2.437 -1.532
C -1.114 -2.276 -0.447
H -1.611 -2.792 -1.255
H 0.652 2.281 1.554
C -0.210 -0.136 0.538
C 0.414 2.083 -0.647
H -0.780 -4.436 0.330
S -0.707 -3.259 0.956
C -0.887 -0.961 -0.511
H -1.214 -0.440 -1.404
H 0.236 -0.784 1.297
H -0.636 2.334 -0.592
C 0.839 0.771 -0.053
H 1.651 0.261 -0.556
H -0.953 0.483 1.052
C 1.188 2.052 0.645
H 2.214 2.382 0.626

Structure: S/C=C\CC1CC1

13
C4H7ClS
H -0.963 -1.655 -2.766
C 0.544 0.713 0.403
H -0.140 1.527 0.644
S -1.984 -0.824 -2.530
Cl 1.488 0.813 2.959
C 0.760 -0.144 1.638
H -0.179 -0.541 2.013
C -0.003 -0.109 -0.724
C -1.225 0.070 -1.230
H -1.871 0.847 -0.839
H 1.440 -0.968 1.438
H 1.497 1.162 0.120
H 0.635 -0.890 -1.126

Structure: S/C=C/CCCl

13
C4H7ClS
C 1.485 -0.249 0.755
H -1.637 0.302 0.763
S 0.830 -1.768 1.351
Cl -3.058 0.161 -1.098
C -0.336 0.028 -0.944
C -1.551 0.639 -0.265
H -1.514 1.725 -0.284
H 2.374 0.112 1.251
H 1.863 -2.068 2.141
C 0.917 0.445 -0.235
H 1.371 1.387 -0.514
H -0.311 0.346 -1.986
H -0.436 -1.059 -0.937

Structure: S/C=C\CCCl

16
C5H7N3O
C 0.139 -0.869 -1.102
C 1.220 -0.968 -2.058
H -2.192 0.987 0.215
C -0.306 0.250 -0.506
C -1.026 0.600 1.918
H 0.557 0.472 3.192
H -1.906 -0.716 0.521
O -1.814 1.087 2.704
H 1.538 -1.880 -2.530
C -1.425 0.263 0.486
H 0.162 1.203 -0.732
N 2.390 1.085 -2.663
H -0.339 -1.814 -0.873
N 1.867 0.108 -2.408
N 0.248 0.279 2.257
H 0.887 -0.088 1.579

Structure: [N-]=[N+]=C/C=C/CC(N)=O

13
C4H6N2O
H 0.490 0.452 1.922
H -1.022 1.277 -0.139
H 0.545 -1.263 2.309
C 0.555 -0.125 -0.879
C 0.198 -0.538 1.570
C 0.823 -0.828 0.236
C -0.373 0.975 -0.943
N -0.577 2.233 -3.026
H 1.539 -1.636 0.175
H 1.058 -0.383 -1.802
H -1.523 -1.306 1.094
N -0.485 1.650 -2.054
O -1.229 -0.508 1.538

Structure: [N-]=[N+]=C/C=C\CO